Calculated positions (Å), relaxed molecules. Atoms in the order of the SMILES, hydrogens last

**C#C/C=C/O[C@H](C=C)C(F)(F)F**

Bonds of each atom but hydrogen, with their lengths:
C1: C2 1.207, H13 1.061
C2: C1 1.207, C3 1.423
C3: C2 1.423, C4 1.340, H14 1.080
C4: C3 1.340, O5 1.354, H15 1.079
O5: C4 1.354, C6 1.410
C6: O5 1.410, C7 1.501, C9 1.525, H16 1.094
C7: C6 1.501, C8 1.329, H17 1.082
C8: C7 1.329, H18 1.080, H19 1.079
C9: C6 1.525, F10 1.328, F11 1.339, F12 1.332
F10: C9 1.328
F11: C9 1.339
F12: C9 1.332

Angles: C1–C2–C3 179°, C2–C3–C4 121°, C3–C4–O5 127°, C4–O5–C6 118°, O5–C6–C7 114°, O5–C6–C9 105°, C7–C6–C9 111°, C6–C7–C8 124°, C6–C9–F10 112°, C6–C9–F11 109°, C6–C9–F12 111°, F10–C9–F11 108°, F10–C9–F12 108°, F11–C9–F12 108°

atom x y z
C1 3.075 -3.023 0.755
C2 2.278 -2.139 0.553
C3 1.344 -1.086 0.346
C4 0.658 -1.000 -0.802
O5 -0.243 -0.051 -1.149
C6 -0.367 1.072 -0.306
C7 -1.296 0.865 0.855
C8 -1.986 -0.253 1.055
C9 -0.863 2.196 -1.209
F10 -2.034 1.914 -1.769
F11 -1.007 3.316 -0.490
F12 0.008 2.449 -2.184
H13 3.775 -3.802 0.925
H14 1.195 -0.382 1.152
H15 0.769 -1.727 -1.592
H16 0.620 1.390 0.042
H17 -1.378 1.701 1.537
H18 -1.907 -1.092 0.379
H19 -2.642 -0.349 1.906

**OC1=C[C@H](Cl)C1**

Bonds of each atom but hydrogen, with their lengths:
O1: C2 1.341, H7 0.962
C2: O1 1.341, C3 1.342, C6 1.500
C3: C2 1.342, C4 1.500, H8 1.078
C4: C3 1.500, Cl5 1.793, C6 1.558, H9 1.085
Cl5: C4 1.793
C6: C2 1.500, C4 1.558, H10 1.087, H11 1.088

Angles: O1–C2–C3 137°, O1–C2–C6 126°, C3–C2–C6 97°, C2–C3–C4 92°, C3–C4–Cl5 116°, C3–C4–C6 88°, Cl5–C4–C6 114°, C2–C6–C4 84°

atom x y z
O1 0.984 1.924 0.444
C2 0.458 0.733 0.123
C3 0.779 -0.306 -0.663
C4 -0.416 -1.085 -0.198
Cl5 -1.615 -1.507 -1.462
C6 -0.807 0.145 0.675
H7 1.815 2.041 -0.027
H8 1.579 -0.540 -1.347
H9 -0.227 -2.001 0.352
H10 -1.727 0.626 0.352
H11 -0.825 -0.031 1.749

**Cc1ccc(CCCCCl)cc1**

Bonds of each atom but hydrogen, with their lengths:
C1: C2 1.502, H13 1.089, H14 1.091, H15 1.089
C2: C1 1.502, C3 1.392, C12 1.396
C3: C2 1.392, C4 1.392, H16 1.083
C4: C3 1.392, C5 1.392, H17 1.083
C5: C4 1.392, C6 1.505, C11 1.396
C6: C5 1.505, C7 1.531, H18 1.092, H19 1.092
C7: C6 1.531, C8 1.520, H20 1.094, H21 1.091
C8: C7 1.520, C9 1.513, H22 1.093, H23 1.094
C9: C8 1.513, Cl10 1.794, H24 1.085, H25 1.087
Cl10: C9 1.794
C11: C5 1.396, C12 1.388, H26 1.084
C12: C2 1.396, C11 1.388, H27 1.083

Angles: C1–C2–C3 121°, C1–C2–C12 121°, C3–C2–C12 118°, C2–C3–C4 121°, C3–C4–C5 121°, C4–C5–C6 122°, C4–C5–C11 118°, C6–C5–C11 121°, C5–C6–C7 113°, C6–C7–C8 113°, C7–C8–C9 114°, C8–C9–Cl10 112°, C5–C11–C12 121°, C2–C12–C11 121°

atom x y z
C1 3.928 -1.549 -0.232
C2 2.546 -1.019 -0.489
C3 2.317 0.346 -0.641
C4 1.041 0.833 -0.911
C5 -0.045 -0.029 -1.036
C6 -1.435 0.489 -1.289
C7 -2.336 0.410 -0.054
C8 -1.831 1.268 1.095
C9 -2.682 1.173 2.342
Cl10 -4.336 1.811 2.070
C11 0.185 -1.397 -0.883
C12 1.457 -1.883 -0.613
H13 4.528 -0.827 0.320
H14 4.445 -1.760 -1.169
H15 3.894 -2.474 0.341
H16 3.144 1.039 -0.547
H17 0.889 1.899 -1.024
H18 -1.379 1.527 -1.625
H19 -1.894 -0.081 -2.099
H20 -2.403 -0.631 0.277
H21 -3.346 0.722 -0.325
H22 -1.767 2.313 0.781
H23 -0.819 0.954 1.368
H24 -2.267 1.759 3.156
H25 -2.803 0.143 2.667
H26 -0.643 -2.090 -0.977
H27 1.610 -2.949 -0.500

**CC(=O)OCC(=O)/N=C/[S@](C)=O**

Bonds of each atom but hydrogen, with their lengths:
C1: C2 1.494, H13 1.086, H14 1.084, H15 1.089
C2: C1 1.494, O3 1.206, O4 1.350
O3: C2 1.206
O4: C2 1.350, C5 1.418
C5: O4 1.418, C6 1.519, H16 1.087, H17 1.088
C6: C5 1.519, O7 1.200, N8 1.412
O7: C6 1.200
N8: C6 1.412, C9 1.262
C9: N8 1.262, S10 1.808, H18 1.093
S10: C9 1.808, C11 1.800, O12 1.478
C11: S10 1.800, H19 1.086, H20 1.087, H21 1.088
O12: S10 1.478

Angles: C1–C2–O3 126°, C1–C2–O4 112°, O3–C2–O4 122°, C2–O4–C5 113°, O4–C5–C6 111°, C5–C6–O7 124°, C5–C6–N8 113°, O7–C6–N8 123°, C6–N8–C9 118°, N8–C9–S10 121°, C9–S10–C11 95°, C9–S10–O12 106°, C11–S10–O12 108°

atom x y z
C1 3.803 -0.200 1.407
C2 2.547 -0.378 0.618
O3 1.576 -1.004 0.965
O4 2.596 0.282 -0.559
C5 1.386 0.187 -1.292
C6 0.242 0.820 -0.518
O7 0.376 1.746 0.234
N8 -1.012 0.267 -0.856
C9 -1.623 -0.392 0.030
S10 -3.233 -1.135 -0.321
C11 -4.046 0.436 -0.653
O12 -3.735 -1.647 0.971
H13 4.668 -0.140 0.753
H14 3.904 -1.017 2.113
H15 3.725 0.737 1.956
H16 1.148 -0.850 -1.517
H17 1.544 0.739 -2.216
H18 -1.248 -0.617 1.032
H19 -5.077 0.203 -0.904
H20 -3.542 0.916 -1.488
H21 -3.999 1.048 0.245